## Computed conformers of CC(C)(C)C/C(O)=C\S(C)(=O)=O (gas phase, atoms numbered as in the SMILES, hydrogens last, from a machine-learned potential, ±0.1 kcal/mol)

conformer	shape	relative energy (kcal/mol)
1	C1-C2-C5-C6 76°; C2-C5-C6-O7 -70°; C5-C6-O7-H24 179°; C6-C8-S9-C10 92°	0.00
2	C1-C2-C5-C6 165°; C2-C5-C6-O7 70°; C5-C6-O7-H24 -179°; C6-C8-S9-C10 -86°	0.01
3	C1-C2-C5-C6 64°; C2-C5-C6-O7 -80°; C5-C6-O7-H24 -179°; C6-C8-S9-C10 -111°	0.07
4	C1-C2-C5-C6 -56°; C2-C5-C6-O7 -69°; C5-C6-O7-H24 2°; C6-C8-S9-C10 176°	2.60